Enthalpies of homolysis, computed (isolated molecules, 298.15 K, ±2 kJ/mol)

CC(=O)CC(C)C(C)C

bond: radicals formed; enthalpy of homolysis (kJ/mol)
C-H: [CH2]C(CC(C)=O)C(C)C + [H]; 425
C-H: [CH2]C(C)C(C)CC(C)=O + [H]; 423
C-H: C[C](CC(C)=O)C(C)C + [H]; 406
C-H: [CH2]C(=O)CC(C)C(C)C + [H]; 405
C-H: C[C](C)C(C)CC(C)=O + [H]; 404
C-H: CC(=O)[CH]C(C)C(C)C + [H]; 382
C-C: CC(=O)C[CH]C(C)C + [CH3]; 366
C-C: C[CH]C(C)CC(C)=O + [CH3]; 365
C-C: C[CH]CC(C)=O + C[CH]C; 355
C-C: [CH3] + CC(C)C(C)C[C]=O; 353
C-C: C[C]=O + [CH2]C(C)C(C)C; 349
C-C: [CH2]C(C)=O + C[CH]C(C)C; 341

O=C(c1c(F)cnc(Br)c1C(F)F)C(COB(O)O)C(O)C(F)F

B-O: O=C(c1c(F)cnc(Br)c1C(F)F)C(CO[B]O)C(O)C(F)F + [OH]; 612
B-O: [O]CC(C(=O)c1c(F)cnc(Br)c1C(F)F)C(O)C(F)F + O[B]O; 560
C-F: O=C(c1[c]cnc(Br)c1C(F)F)C(COB(O)O)C(O)C(F)F + [F]; 519
C-F: O=C(c1c(F)cnc(Br)c1C(F)F)C(COB(O)O)C(O)[CH]F + [F]; 507
O-H: [O]B(O)OCC(C(=O)c1c(F)cnc(Br)c1C(F)F)C(O)C(F)F + [H]; 491
C-H: O=C(c1c(F)[c]nc(Br)c1C(F)F)C(COB(O)O)C(O)C(F)F + [H]; 457
O-H: [O]C(C(F)F)C(COB(O)O)C(=O)c1c(F)cnc(Br)c1C(F)F + [H]; 456
C-F: O=C(c1c(F)cnc(Br)c1[CH]F)C(COB(O)O)C(O)C(F)F + [F]; 450
C-H: O=C(c1c(F)cnc(Br)c1C(F)F)C(COB(O)O)C(O)[C](F)F + [H]; 431
C-C: O=C(c1[c]c(Br)ncc1F)C(COB(O)O)C(O)C(F)F + F[CH]F; 430
C-H: O=C(c1c(F)cnc(Br)c1[C](F)F)C(COB(O)O)C(O)C(F)F + [H]; 414
C-H: O=C(c1c(F)cnc(Br)c1C(F)F)C([CH]OB(O)O)C(O)C(F)F + [H]; 400
C-H: O=C(c1c(F)cnc(Br)c1C(F)F)C(COB(O)O)[C](O)C(F)F + [H]; 399
C-O: [CH2]C(C(=O)c1c(F)cnc(Br)c1C(F)F)C(O)C(F)F + [O]B(O)O; 396
C-C: O=[C]C(COB(O)O)C(O)C(F)F + Fc1[c]c(C(F)F)c(Br)nc1; 392
C-O: O=C(c1c(F)cnc(Br)c1C(F)F)C([CH]C(F)F)COB(O)O + [OH]; 389
C-H: O=C([C](COB(O)O)C(O)C(F)F)c1c(F)cnc(Br)c1C(F)F + [H]; 375
C-C: O=C(c1c(F)cnc(Br)c1C(F)F)C([CH]O)COB(O)O + F[CH]F; 370
C-C: O=[C]c1c(F)cnc(Br)c1C(F)F + OB(O)OC[CH]C(O)C(F)F; 343
C-C: O=C([CH]C(O)C(F)F)c1c(F)cnc(Br)c1C(F)F + [CH2]OB(O)O; 328
C-C: O=C([CH]COB(O)O)c1c(F)cnc(Br)c1C(F)F + O[CH]C(F)F; 320
C-Br: O=C(c1c(C(F)F)[c]ncc1F)C(COB(O)O)C(O)C(F)F + [Br]; 313

CC#CC(=N)CCN

C-C: [CH3] + [C]#CC(=N)CCN; 527
C-C: [C]#CC + N=[C]CCN; 515
N-H: CC#CC(=N)CC[NH] + [H]; 422
N-H: CC#CC(=[N])CCN + [H]; 391
C-H: CC#CC(=N)C[CH]N + [H]; 386
C-H: CC#CC(=N)[CH]CN + [H]; 384
C-H: [CH2]C#CC(=N)CCN + [H]; 375
C-C: CC#C[C]=N + [CH2]CN; 368
C-N: [CH2]CC(=N)C#CC + [NH2]; 364
C-C: [CH2]C(=N)C#CC + [CH2]N; 313

FC(F)(F)CC=NCS

C-F: [F] + F[C](F)CC=NCS; 533
C-H: FC(F)(F)C[C]=NCS + [H]; 413
C-C: [CH2]C(F)(F)F + [CH]=NCS; 387
C-H: FC(F)(F)[CH]C=NCS + [H]; 384
C-C: F[C](F)F + [CH2]C=NCS; 369
S-H: FC(F)(F)CC=NC[S] + [H]; 366
C-H: FC(F)(F)CC=N[CH]S + [H]; 342
C-N: [N]=CCC(F)(F)F + [CH2]S; 292
C-S: [CH2]N=CCC(F)(F)F + [SH]; 260

Oc1nc(C(F)F)no1

C-O: [OH] + FC(F)c1n[c]on1; 519
C-F: Oc1nc([CH]F)no1 + [F]; 456
C-C: Oc1n[c]no1 + F[CH]F; 456
C-H: Oc1nc([C](F)F)no1 + [H]; 432
O-H: [O]c1nc(C(F)F)no1 + [H]; 385

CC(=O)c1ccc(Cl)s1

C-H: CC(=O)c1c[c]c(Cl)s1 + [H]; 490
C-H: CC(=O)c1[c]cc(Cl)s1 + [H]; 482
C-C: C[C]=O + Clc1cc[c]s1; 436
C-Cl: CC(=O)c1cc[c]s1 + [Cl]; 408
C-H: [CH2]C(=O)c1ccc(Cl)s1 + [H]; 405
C-C: [CH3] + O=[C]c1ccc(Cl)s1; 357